# Bond dissociation enthalpies, computed (isolated molecules, 298.15 K, some bonds left out, ±2 kJ/mol)

## NC(=O)C1CCC(=O)C(F)C1

bond: radicals formed | bond dissociation enthalpy (kJ/mol)
N-H: [NH]C(=O)C1CCC(=O)C(F)C1 + [H] | 474.0
C-F: NC(=O)C1C[CH]C(=O)CC1 + [F] | 440.5
C-H: NC(=O)C1[CH]C(F)C(=O)CC1 + [H] | 417.7
C-H: NC(=O)C1[CH]CC(=O)C(F)C1 + [H] | 416.4
C-N: [NH2] + O=[C]C1CCC(=O)C(F)C1 | 415.6
C-H: NC(=O)[C]1CCC(=O)C(F)C1 + [H] | 392.1
C-H: NC(=O)C1C[CH]C(=O)C(F)C1 + [H] | 383.0
C-H: NC(=O)C1CCC(=O)[C](F)C1 + [H] | 370.7
C-C: N[C]=O + O=C1CC[CH]CC1F | 361.9

## C=CC(O)C(=O)OCOC

O-H: C=CC([O])C(=O)OCOC + [H] | 470.0
C-H: [CH]=CC(O)C(=O)OCOC + [H] | 468.8
C-H: C=[C]C(O)C(=O)OCOC + [H] | 463.2
C-H: [CH2]OCOC(=O)C(O)C=C + [H] | 412.9
C-H: C=CC(O)C(=O)O[CH]OC + [H] | 412.5
C-O: C=CC(O)C([O])=O + [CH2]OC | 388.5
C-O: [CH2]OC(=O)C(O)C=C + C[O] | 374.6
C-C: [CH]=C + COCOC(=O)[CH]O | 358.6
C-O: C=CC(O)C(=O)OC[O] + [CH3] | 350.0
C-O: C=C[CH]C(=O)OCOC + [OH] | 322.7
C-C: C=C[CH]O + COCO[C]=O | 306.6
C-H: C=C[C](O)C(=O)OCOC + [H] | 303.6

## CSC1CCC(C(C)C)CC1

C-H: [CH2]C(C)C1CCC(SC)CC1 + [H] | 423.6
C-H: CSC1[CH]CC(C(C)C)CC1 + [H] | 416.2
C-H: CSC1C[CH]C(C(C)C)CC1 + [H] | 412.4
C-H: CSC1CC[C](C(C)C)CC1 + [H] | 406.1
C-H: CSC1CCC([C](C)C)CC1 + [H] | 403.4
C-H: [CH2]SC1CCC(C(C)C)CC1 + [H] | 396.0
C-H: CS[C]1CCC(C(C)C)CC1 + [H] | 387.7
C-C: C[CH]C1CCC(SC)CC1 + [CH3] | 363.9
C-C: CSC1CC[CH]CC1 + C[CH]C | 358.6
C-S: [CH3] + CC(C)C1CCC([S])CC1 | 308.1
C-S: C[S] + CC(C)C1CC[CH]CC1 | 305.0

## COC(=O)CC(C)(C)C(C)C

C-H: [CH2]C(C)(CC(=O)OC)C(C)C + [H] | 425.9
C-H: [CH2]C(C)C(C)(C)CC(=O)OC + [H] | 422.7
C-O: C[O] + CC(C)C(C)(C)C[C]=O | 416.6
C-H: [CH2]OC(=O)CC(C)(C)C(C)C + [H] | 415.5
C-H: COC(=O)CC(C)(C)[C](C)C + [H] | 403.1
C-H: COC(=O)[CH]C(C)(C)C(C)C + [H] | 393.6
C-C: CO[C]=O + [CH2]C(C)(C)C(C)C | 390.1
C-O: [CH3] + CC(C)C(C)(C)CC([O])=O | 362.9
C-C: C[CH]C(C)(C)CC(=O)OC + [CH3] | 361.5
C-C: COC(=O)C[C](C)C(C)C + [CH3] | 355.6
C-C: COC(=O)C[C](C)C + C[CH]C | 342.1
C-C: [CH2]C(=O)OC + C[C](C)C(C)C | 340.8

## N#CCC(CN)c1ccncc1

C-C: [C]#N + [CH2]C(CN)c1ccncc1 | 506.6
C-H: N#CCC(CN)c1[c]cncc1 + [H] | 473.5
C-H: N#CCC(CN)c1c[c]ncc1 + [H] | 449.6
C-C: N#CC[CH]CN + [c]1ccncc1 | 430.5
N-H: N#CCC(C[NH])c1ccncc1 + [H] | 418.8
C-H: N#C[CH]C(CN)c1ccncc1 + [H] | 394.0
C-H: N#CCC([CH]N)c1ccncc1 + [H] | 385.7
C-H: N#CC[C](CN)c1ccncc1 + [H] | 378.0
C-N: [CH2]C(CC#N)c1ccncc1 + [NH2] | 365.5
C-C: N#CC[CH]c1ccncc1 + [CH2]N | 306.9
C-C: [CH2]C#N + NC[CH]c1ccncc1 | 303.7

## N#CN1CCOC(Cc2ccccc2)C1

C-H: N#CN1CCOC(Cc2cc[c]cc2)C1 + [H] | 471.4
C-H: N#CN1CCOC(Cc2c[c]ccc2)C1 + [H] | 470.1
C-H: N#CN1CCOC(Cc2[c]cccc2)C1 + [H] | 469.5
C-N: [C]#N + c1ccc(CC2C[N]CCO2)cc1 | 458.6
C-C: [CH2]C1CN(C#N)CCO1 + [c]1ccccc1 | 435.1
C-H: N#CN1C[CH]OC(Cc2ccccc2)C1 + [H] | 408.0
C-H: N#CN1CCO[C](Cc2ccccc2)C1 + [H] | 403.1
C-H: N#CN1[CH]C(Cc2ccccc2)OCC1 + [H] | 401.7
C-H: N#CN1[CH]COC(Cc2ccccc2)C1 + [H] | 399.0
C-H: N#CN1CCOC([CH]c2ccccc2)C1 + [H] | 377.3
C-C: N#CN1C[CH]OCC1 + [CH2]c1ccccc1 | 326.0

## CC(C)c1cc(C(O)C2CCSC2)cc(C(C)(C)Br)c1C(F)F

C-H: CC(C)c1[c]c(C(O)C2CCSC2)cc(C(C)(C)Br)c1C(F)F + [H] | 468.4
C-H: CC(C)c1cc(C(O)C2CCSC2)[c]c(C(C)(C)Br)c1C(F)F + [H] | 465.9
C-F: CC(C)c1cc(C(O)C2CCSC2)cc(C(C)(C)Br)c1[CH]F + [F] | 459.2
O-H: CC(C)c1cc(C([O])C2CCSC2)cc(C(C)(C)Br)c1C(F)F + [H] | 445.8
C-H: [CH2]C(C)c1cc(C(O)C2CCSC2)cc(C(C)(C)Br)c1C(F)F + [H] | 426.6
C-H: [CH2]C(C)(Br)c1cc(C(O)C2CCSC2)cc(C(C)C)c1C(F)F + [H] | 417.8
C-C: CC(C)c1c[c]cc(C(C)(C)Br)c1C(F)F + O[CH]C1CCSC1 | 416.6
C-C: C[CH]C + CC(C)(Br)c1cc(C(O)C2CCSC2)c[c]c1C(F)F | 414.7
C-H: CC(C)c1cc(C(O)C2[CH]CSC2)cc(C(C)(C)Br)c1C(F)F + [H] | 412.7
C-H: CC(C)c1cc(C(O)C2CCSC2)cc(C(C)(C)Br)c1[C](F)F + [H] | 409.8
C-H: CC(C)c1cc(C(O)[C]2CCSC2)cc(C(C)(C)Br)c1C(F)F + [H] | 408.6
C-C: CC(C)c1[c]c(C(C)(C)Br)cc(C(O)C2CCSC2)c1 + F[CH]F | 404.9
C-H: C[C](C)c1cc(C(O)C2CCSC2)cc(C(C)(C)Br)c1C(F)F + [H] | 387.8
C-C: CC(C)c1cc(C(O)C2CCSC2)c[c]c1C(F)F + C[C](C)Br | 387.7
C-H: CC(C)c1cc(C(O)C2C[CH]SC2)cc(C(C)(C)Br)c1C(F)F + [H] | 381.0
C-H: CC(C)c1cc(C(O)C2[CH]SCC2)cc(C(C)(C)Br)c1C(F)F + [H] | 376.3
C-O: CC(C)c1cc([CH]C2CCSC2)cc(C(C)(C)Br)c1C(F)F + [OH] | 354.0
C-H: CC(C)c1cc([C](O)C2CCSC2)cc(C(C)(C)Br)c1C(F)F + [H] | 353.8
C-C: C[C](Br)c1cc(C(O)C2CCSC2)cc(C(C)C)c1C(F)F + [CH3] | 325.2
C-C: [CH3] + C[CH]c1cc(C(O)C2CCSC2)cc(C(C)(C)Br)c1C(F)F | 322.0
C-C: CC(C)c1cc([CH]O)cc(C(C)(C)Br)c1C(F)F + [CH]1CCSC1 | 310.2
C-Br: C[C](C)c1cc(C(O)C2CCSC2)cc(C(C)C)c1C(F)F + [Br] | 244.4

## CC(C)(C)CNS(=O)(=O)c1cccc(N)c1

C-H: CC(C)(C)CNS(=O)(=O)c1[c]ccc(N)c1 + [H] | 482.0
C-H: CC(C)(C)CNS(=O)(=O)c1[c]c(N)ccc1 + [H] | 480.4
C-H: CC(C)(C)CNS(=O)(=O)c1cc[c]c(N)c1 + [H] | 475.1
C-H: CC(C)(C)CNS(=O)(=O)c1c[c]cc(N)c1 + [H] | 472.1
C-N: CC(C)(C)CNS(=O)(=O)c1c[c]ccc1 + [NH2] | 440.3
C-H: [CH2]C(C)(C)CNS(=O)(=O)c1cccc(N)c1 + [H] | 429.5
N-H: CC(C)(C)C[N]S(=O)(=O)c1cccc(N)c1 + [H] | 420.3
C-H: CC(C)(C)[CH]NS(=O)(=O)c1cccc(N)c1 + [H] | 396.9
N-H: CC(C)(C)CNS(=O)(=O)c1cccc([NH])c1 + [H] | 387.2
C-N: [CH2]C(C)(C)C + [NH]S(=O)(=O)c1cccc(N)c1 | 381.5
C-C: [CH3] + C[C](C)CNS(=O)(=O)c1cccc(N)c1 | 368.4
C-S: CC(C)(C)CN[S](=O)=O + Nc1c[c]ccc1 | 358.4
C-C: C[C](C)C + [CH2]NS(=O)(=O)c1cccc(N)c1 | 349.5
N-S: CC(C)(C)C[NH] + Nc1cccc([S](=O)=O)c1 | 310.8